Calculated reaction enthalpies from bond strengths (isolated molecules, 298.15 K, bond dissociation enthalpies in kJ/mol, ±2 kJ/mol):

CC(=O)C(O)CCl + BrBr (bromine) → CC(=O)C(O)Br + ClCBr: ΔH -8 kJ/mol
  broken: C-C in CC(=O)C(O)CCl 293, Br-Br in BrBr (bromine) 192
  formed: C-Br in CC(=O)C(O)Br 223, C-Br in ClCBr 270

CC(=O)c1nc(O)co1 + Cl (hydrogen chloride) → CCl (chloromethane) + O=Cc1nc(O)co1: ΔH 64 kJ/mol
  broken: C-C in CC(=O)c1nc(O)co1 372, Cl-H in Cl (hydrogen chloride) 431
  formed: C-Cl in CCl (chloromethane) 350, C-H in O=Cc1nc(O)co1 389

NCC1CC(=O)N1 + O (water) → NCC1NC(=O)C1O + [H][H] (hydrogen): ΔH 77 kJ/mol
  broken: C-H in NCC1CC(=O)N1 424, O-H in O (water) 496
  formed: C-O in NCC1NC(=O)C1O 408, H-H in [H][H] (hydrogen) 435

O=[N+]([O-])c1ncon1 + CCl (chloromethane) → Cc1nc([N+](=O)[O-])no1 + Cl (hydrogen chloride): ΔH -67 kJ/mol
  broken: C-H in O=[N+]([O-])c1ncon1 505, C-Cl in CCl (chloromethane) 350
  formed: C-C in Cc1nc([N+](=O)[O-])no1 491, H-Cl in Cl (hydrogen chloride) 431